Calculated isomers (gas phase, 298.15 K, from a machine-learned potential, ±0.9 kJ/mol)

C15H29F3N4O:

| isomer | enthalpy above the lowest of these (kJ/mol) |
| --- | --- |
| CN(C)[C@H]1NCC[C@]2(N(C)C)[C@H](CO1)[C@@H](F)CCCN2C(F)F | 0 |
| CN(C)[C@H]1NCC[C@]2(N(C)C)[C@H](CO1)[C@H](F)CCCN2C(F)F | 12 |
| CN(C)[C@H]1NCC[C@]2(N(C)C)[C@@H](CO1)[C@H](F)CCCN2C(F)F | 17 |
| CN(C)[C@H]1NCC[C@]2(N(C)C)[C@@H](CO1)[C@@H](F)CCCN2C(F)F | 24 |

C7H14N2O:

| isomer | enthalpy above the lowest of these (kJ/mol) |
| --- | --- |
| CC(=O)C/N=C/CN(C)C | 0 |
| CC(=O)C/N=C\CN(C)C | 12 |

C6H13ClN2O3:

| isomer | enthalpy above the lowest of these (kJ/mol) |
| --- | --- |
| CON[C@H]1O[C@H](Cl)[C@H](N)[C@H]1OC | 0 |
| CON[C@H]1O[C@H](Cl)[C@@H](N)[C@H]1OC | 2 |
| CON[C@H]1O[C@H](Cl)[C@H](N)[C@@H]1OC | 9 |
| CON[C@H]1O[C@@H](Cl)[C@H](N)[C@H]1OC | 9 |

C8H14N2O2S:

| isomer | enthalpy above the lowest of these (kJ/mol) |
| --- | --- |
| O=C(O)[C@H]1CCN[C@H]2CSCN[C@@H]21 | 0 |
| O=C(O)[C@H]1CCN[C@H]2CSCN[C@H]21 | 3 |
| O=C(O)[C@H]1CCN[C@@H]2CSCN[C@H]21 | 8 |
| O=C(O)[C@H]1CCN[C@@H]2CSCN[C@@H]21 | 12 |

C11H15NO2:

| isomer | enthalpy above the lowest of these (kJ/mol) |
| --- | --- |
| C=CCC/N=C(\Cc1ccco1)OC | 0 |
| C=CCC/N=C(/Cc1ccco1)OC | 16 |

C10H13NO:

| isomer | enthalpy above the lowest of these (kJ/mol) |
| --- | --- |
| C[C@@H]1C[C@H](/C=C/c2cnco2)C1 | 0 |
| C[C@@H]1C[C@@H](/C=C/c2cnco2)C1 | 3 |
| C[C@@H]1C[C@H](/C=C\c2cnco2)C1 | 8 |
| C[C@@H]1C[C@@H](/C=C\c2cnco2)C1 | 11 |